**Calculated enthalpies of isomers of C15H23BN2O4 (gas phase, 298.15 K, machine-learned potential, ±0.3 kcal/mol)**

isomer	enthalpy above the lowest of these (kcal/mol)
CC[C@@]1(O[C@@H]2CCCO2)C[C@@](C)(B(O)O)Cc2nccnc21	7.6
CC[C@@]1(O[C@H]2CCCO2)C[C@@](C)(B(O)O)Cc2nccnc21	6.3
CC[C@@]1(O[C@@H]2CCCO2)C[C@](C)(B(O)O)Cc2nccnc21	2.0
CC[C@@]1(O[C@H]2CCCO2)C[C@](C)(B(O)O)Cc2nccnc21	0.0